Deprotonation enthalpies (calculated, isolated molecules, 298.15 K, from a machine-learned potential, ±2 kJ/mol)

**CC(=O)OCNC(=O)C(N)S**

| ion formed | atom | deprotonation enthalpy (kJ/mol) |
| --- | --- | --- |
| CC(=O)OCNC(=O)C(N)[S-] | S | 1407.2 |
| CC(=O)OC[N-]C(=O)C(N)S | N | 1455.1 |
| CC(=O)OCNC(=O)[C-](N)S | C | 1505.7 |
| [CH2-]C(=O)OCNC(=O)C(N)S | C | 1511.2 |

**CC(=O)OCNC(=O)C(N)S(C)(=O)=O**

| ion formed | atom | deprotonation enthalpy (kJ/mol) |
| --- | --- | --- |
| CC(=O)OC[N-]C(=O)C(N)S(C)(=O)=O | N | 1409.2 |
| CC(=O)OCNC(=O)[C-](N)S(C)(=O)=O | C | 1429.8 |
| [CH2-]S(=O)(=O)C(N)C(=O)NCOC(C)=O | C | 1473.5 |
| [CH2-]C(=O)OCNC(=O)C(N)S(C)(=O)=O | C | 1478.4 |

**CC(=O)OCNC(=O)C(N)[N+](=O)[O-]**

| ion formed | atom | deprotonation enthalpy (kJ/mol) |
| --- | --- | --- |
| CC(=O)OCNC(=O)[C-](N)[N+](=O)[O-] | C | 1381.0 |
| CC(=O)OC[N-]C(=O)C(N)[N+](=O)[O-] | N | 1426.1 |
| [CH2-]C(=O)OCNC(=O)C(N)[N+](=O)[O-] | C | 1493.8 |

**CC(=O)OCNC(=O)C(N)c1ccccc1**

| ion formed | atom | deprotonation enthalpy (kJ/mol) |
| --- | --- | --- |
| CC(=O)OC[N-]C(=O)C(N)c1ccccc1 | N | 1459.8 |
| CC(=O)OCNC(=O)[C-](N)c1ccccc1 | C | 1479.1 |
| [CH2-]C(=O)OCNC(=O)C(N)c1ccccc1 | C | 1518.0 |
| CC(=O)OCNC(=O)C([NH-])c1ccccc1 | N | 1554.7 |

**CC(C)(C)C(N)C(=O)NCC1CC1**

| ion formed | atom | deprotonation enthalpy (kJ/mol) |
| --- | --- | --- |
| CC(C)(C)C(N)C(=O)[N-]CC1CC1 | N | 1479.6 |
| CC(C)(C)[C-](N)C(=O)NCC1CC1 | C | 1572.4 |

**CC(C)(C)C(N)C(=O)NCC=O**

| ion formed | atom | deprotonation enthalpy (kJ/mol) |
| --- | --- | --- |
| CC(C)(C)C(N)C(=O)[N-]CC=O | N | 1449.4 |
| CC(C)(C)C(N)C(=O)N[CH-]C=O | C | 1452.8 |
| CC(C)(C)[C-](N)C(=O)NCC=O | C | 1543.0 |

**CC(C)(C)C(N)C(=O)NCCN**

| ion formed | atom | deprotonation enthalpy (kJ/mol) |
| --- | --- | --- |
| CC(C)(C)C(N)C(=O)[N-]CCN | N | 1472.6 |
| CC(C)(C)[C-](N)C(=O)NCCN | C | 1561.0 |

**CC(C)(C)C(N)C(=O)NCCO**

| ion formed | atom | deprotonation enthalpy (kJ/mol) |
| --- | --- | --- |
| CC(C)(C)C(N)C(=O)[N-]CCO | N | 1450.8 |
| CC(C)(C)C(N)C(=O)NCC[O-] | O | 1505.9 |
| CC(C)(C)[C-](N)C(=O)NCCO | C | 1534.0 |

**CC(C)(C)C(N)C(=O)NCCl**

| ion formed | atom | deprotonation enthalpy (kJ/mol) |
| --- | --- | --- |
| CC(C)(C)C(N)C(=O)[N-]CCl | N | 1440.7 |
| CC(C)(C)[C-](N)C(=O)NCCl | C | 1549.9 |

**CC(C)(C)C(N)C(=O)NCN**

| ion formed | atom | deprotonation enthalpy (kJ/mol) |
| --- | --- | --- |
| CC(C)(C)C(N)C(=O)[N-]CN | N | 1473.0 |
| CC(C)(C)[C-](N)C(=O)NCN | C | 1562.0 |
| CC(C)(C)C(N)C(=O)NC[NH-] | N | 1593.9 |

**CC(C)(C)C(N)C(=O)NCO**

| ion formed | atom | deprotonation enthalpy (kJ/mol) |
| --- | --- | --- |
| CC(C)(C)C(N)C(=O)[N-]CO | N | 1458.0 |
| CC(C)(C)C(N)C(=O)NC[O-] | O | 1516.3 |
| CC(C)(C)[C-](N)C(=O)NCO | C | 1545.8 |

**CC(C)(C)C(N)C(=O)NCc1ccc(F)cc1**

| ion formed | atom | deprotonation enthalpy (kJ/mol) |
| --- | --- | --- |
| CC(C)(C)C(N)C(=O)[N-]Cc1ccc(F)cc1 | N | 1459.2 |
| CC(C)(C)[C-](N)C(=O)NCc1ccc(F)cc1 | C | 1552.0 |